Conformers of C=C(c1c(OC)cccc1[C@@](O)(Cl)[C@@]1(SC)C[C@@H]1P(C)C)[N+](=O)[O-], computed (isolated molecules, atoms numbered as in the SMILES, hydrogens last, ±0.1 kcal/mol)

conformer  shape                                                                                                   relative energy (kcal/mol)
1          C1-C2-C3-C4 100°; C3-C4-O5-C6 175°; C9-C10-C11-O12 -157°; C10-C11-O12-H33 -170°; C10-C11-C14-S15 170°   0.00
2          C1-C2-C3-C4 -85°; C3-C4-O5-C6 -176°; C9-C10-C11-O12 -146°; C10-C11-O12-H33 -158°; C10-C11-C14-S15 158°  0.71
3          C1-C2-C3-C4 -77°; C3-C4-O5-C6 -175°; C9-C10-C11-O12 -154°; C10-C11-O12-H33 -169°; C10-C11-C14-S15 169°  0.90
4          C1-C2-C3-C4 98°; C3-C4-O5-C6 176°; C9-C10-C11-O12 -156°; C10-C11-O12-H33 -163°; C10-C11-C14-S15 164°    1.43
5          C1-C2-C3-C4 91°; C3-C4-O5-C6 174°; C9-C10-C11-O12 19°; C10-C11-O12-H33 -168°; C10-C11-C14-S15 55°       2.16